Computed conformers (isolated molecules, atoms numbered as in the SMILES, hydrogens last, machine-learned potential, ±0.4 kJ/mol)

CC(=O)c1cc(F)ccn1

conformer: shape, ΔE (kJ/mol)
1: C1-C2-C4-C5 -180°, 0.0
2: C1-C2-C4-C5 0°, 24.7

COc1cc(S(C)(=O)=O)on1

1: C1-O2-C3-C4 -180°; C4-C5-S6-C7 -120°, 0.0
2: C1-O2-C3-C4 180°; C4-C5-S6-C7 -180°, 7.9
3: C1-O2-C3-C4 0°; C4-C5-S6-C7 -122°, 15.5

COC[C@@H](Cc1ccc(C#N)cc1)N=O

1: C1-O2-C3-C4 180°; O2-C3-C4-C5 57°; C3-C4-C5-C6 55°; C4-C5-C6-C7 83°; C3-C4-N14-O15 0°, 0.0
2: C1-O2-C3-C4 -177°; O2-C3-C4-C5 -46°; C3-C4-C5-C6 -61°; C4-C5-C6-C7 97°; C3-C4-N14-O15 160°, 1.9
3: C1-O2-C3-C4 177°; O2-C3-C4-C5 176°; C3-C4-C5-C6 -66°; C4-C5-C6-C7 107°; C3-C4-N14-O15 136°, 3.2
4: C1-O2-C3-C4 -176°; O2-C3-C4-C5 57°; C3-C4-C5-C6 48°; C4-C5-C6-C7 -99°; C3-C4-N14-O15 87°, 3.4
5: C1-O2-C3-C4 179°; O2-C3-C4-C5 62°; C3-C4-C5-C6 -173°; C4-C5-C6-C7 84°; C3-C4-N14-O15 125°, 3.9